## Reaction enthalpies from bond strengths, calculated (isolated molecules, 298.15 K, bond dissociation enthalpies in kcal/mol, ±0.6 kcal/mol)

Cc1cccc(NC(=O)CC(N)=O)c1 + [H][H] -> NC(=O)CC(=O)Nc1ccccc1 + C; broken C-C in Cc1cccc(NC(=O)CC(N)=O)c1 103.1, H-H in [H][H] 104.1; formed C-H in NC(=O)CC(=O)Nc1ccccc1 112.5, C-H in C 104.7; ΔH 207.2 - 217.2 = -10.0 kcal/mol

Cc1cccc(NC(=O)CCN)c1 + C -> Cc1cccc(C)c1 + NCCC(N)=O; broken C-N in Cc1cccc(NC(=O)CCN)c1 111.9, C-H in C 104.7; formed C-C in Cc1cccc(C)c1 102.9, N-H in NCCC(N)=O 113.0; ΔH 216.6 - 215.9 = 0.7 kcal/mol